# Electron affinities of radicals, calculated (gas phase, 298.15 K, ±3 kJ/mol)

radical                      anion                         electron affinity (kJ/mol)
[S]c1ccc2cc(Cc3ccccc3)oc2c1  [S-]c1ccc2cc(Cc3ccccc3)oc2c1  223.1
[S]c1ccc2cc(-c3ccccc3)oc2c1  [S-]c1ccc2cc(-c3ccccc3)oc2c1  236.3